**Heats of reaction (calculated, gas phase, 298.15 K, machine-learned potential, ±0.02 eV)**

reaction,reaction enthalpy (eV),ΔG (eV),log10 K
C#CCC(O)CO + C (methane) -> C#CCC (ethylacetylene) + OCCO (ethylene glycol),0.330,0.231,-3.9
C#CCC(O)CO + [H][H] (hydrogen) -> C=CCC(O)CO,-1.746,-1.353,22.9
C#CCC(O)CO -> C#CC=CCO + O (water),0.500,-0.006,0.1
C#CCC(O)CO + C (methane) -> C#C (acetylene) + CCC(O)CO,0.338,0.334,-5.6
C#CCCC(CN)CO -> C#CCCC(=C)CN + O (water),0.384,-0.118,2.0
C#CCCC(CN)CO + ClCl (chlorine) -> C#CCCC(CO)C(N)Cl + Cl (hydrogen chloride),-1.465,-1.428,24.1
C#CCCC(CN)CO + ClCl (chlorine) -> C#CCCC(Cl)(CN)CO + Cl (hydrogen chloride),-1.403,-1.349,22.8
C#CCCC(CN)CO -> C#CCCC(C=O)CN + [H][H] (hydrogen),0.757,0.371,-6.3